## Computed effects of one substituent (isolated molecules, 298.15 K, from a machine-learned potential, ±0.6 kcal/mol)

### Deprotonation enthalpy

substituent	molecule	product	deprotonation enthalpy (kcal/mol)
2-thienyl	N#CC(O)(Cc1ccc(F)cc1)c1cccs1	N#CC([O-])(Cc1ccc(F)cc1)c1cccs1	342.2
difluoromethyl	N#CC(O)(Cc1ccc(F)cc1)C(F)F	N#CC([O-])(Cc1ccc(F)cc1)C(F)F	339.2
methoxycarbonyl	COC(=O)C(O)(C#N)Cc1ccc(F)cc1	COC(=O)C([O-])(C#N)Cc1ccc(F)cc1	345.5
cyano	N#CC(O)(C#N)Cc1ccc(F)cc1	N#CC([O-])(C#N)Cc1ccc(F)cc1	331.2
dihydroxyboryl	N#CC(O)(Cc1ccc(F)cc1)B(O)O	N#CC([O-])(Cc1ccc(F)cc1)B(O)O	340.4

### Hydrolysis of the C(=O)-N bond with O

substituent	molecule	product	reaction enthalpy (kcal/mol)
bromo	[N-]=[N+]=NC(=O)CC(=O)NCBr	NCBr + [N-]=[N+]=NC(=O)CC(=O)O	4.6
formyl	[N-]=[N+]=NC(=O)CC(=O)NCC=O	NCC=O + [N-]=[N+]=NC(=O)CC(=O)O	8.5
vinyl	C=CCNC(=O)CC(=O)N=[N+]=[N-]	C=CCN + [N-]=[N+]=NC(=O)CC(=O)O	8.9
phenyl	[N-]=[N+]=NC(=O)CC(=O)NCc1ccccc1	NCc1ccccc1 + [N-]=[N+]=NC(=O)CC(=O)O	9.8
H	CNC(=O)CC(=O)N=[N+]=[N-]	CN + [N-]=[N+]=NC(=O)CC(=O)O	9.8

### Hydrolysis of the C(=O)-O bond with O

substituent	molecule	product	reaction enthalpy (kcal/mol)
isopropyl	C#CCC(=O)OCC(C)C	C#CCC(=O)O + CC(C)CO	5.2
tert-butyl	C#CCC(=O)OCC(C)(C)C	C#CCC(=O)O + CC(C)(C)CO	5.2
chloro	C#CCC(=O)OCCl	C#CCC(=O)O + OCCl	0.3
amino	C#CCC(=O)OCN	C#CCC(=O)O + NCO	3.9
fluoro	C#CCC(=O)OCF	C#CCC(=O)O + OCF	-0.2